Computed proton affinities (gas phase, 298.15 K, ±2 kJ/mol)

**O=C(O)CCN=Cc1ccc(C(F)(F)F)cc1**

ion formed,atom,proton affinity (kJ/mol)
O=C(O)CC[NH+]=Cc1ccc(C(F)(F)F)cc1,N,947.8

**O=C(O)CCN=Cc1ccc([N+](=O)[O-])cc1**

ion formed,atom,proton affinity (kJ/mol)
O=C(O)CC[NH+]=Cc1ccc([N+](=O)[O-])cc1,N,934.5

**O=C(O)CCN=Cc1ccncc1**

ion formed,atom,proton affinity (kJ/mol)
O=C(O)CCN=Cc1cc[nH+]cc1,N,950.0
O=C(O)CC[NH+]=Cc1ccncc1,N,941.3

**O=CC=NCc1ccc([N+](=O)[O-])cc1**

ion formed,atom,proton affinity (kJ/mol)
O=CC=[NH+]Cc1ccc([N+](=O)[O-])cc1,N,866.7
O=[N+]([O-])c1ccc(CN=CC=[OH+])cc1,O,785.4

**O=[N+]([O-])C=NCC(F)(F)F**

ion formed,atom,proton affinity (kJ/mol)
O=[N+]([O-])C=[NH+]CC(F)(F)F,N,781.1

**O=[N+]([O-])C=NCc1ccncc1**

ion formed,atom,proton affinity (kJ/mol)
O=[N+]([O-])C=NCc1cc[nH+]cc1,N,935.3
O=[N+]([O-])C=[NH+]Cc1ccncc1,N,829.9